## Proton affinities, calculated (gas phase, 298.15 K, from a machine-learned potential, ±3 kJ/mol)

### C#CCOC(=O)C1SCC2C(CCN2B(O)O)S1

ion formed: atom, proton affinity (kJ/mol)
C#CCOC(=O)C1SCC2C(CC[NH+]2B(O)O)S1: N, 883
C#CCOC(=O)C1SCC2C(CCN2B(O)O)[SH+]1: S, 863
C#CCOC(=[OH+])C1SCC2C(CCN2B(O)O)S1: O, 857
C#CCOC(=O)C1SC2CCN(B(O)O)C2C[SH+]1: S, 844
C#CC[OH+]C(=O)C1SCC2C(CCN2B(O)O)S1: O, 778
C#CCOC(=O)C1SCC2C(CCN2B(O)[OH2+])S1: O, 767

### C#CCOC1(OC)CCc2cc(C(F)(F)F)c(N)cc2S1

C#CCOC1(OC)CCc2cc(C(F)(F)F)c([NH3+])cc2S1: N, 885
C#CCOC1(OC)CCc2cc(C(F)(F)F)c(N)cc2[SH+]1: S, 854

### C#CCOC1CCCC1B(O)O

C#CC[OH+]C1CCCC1B(O)O: O, 885